**Enthalpies of homolysis of [C-]#[N+]CO (computed, gas phase, 298.15 K, from a machine-learned potential, ±1.6 kJ/mol)**

| bond | radicals formed | enthalpy of homolysis (kJ/mol) |
| --- | --- | --- |
| C-O | [C-]#[N+][CH2] + [OH] (hydroxyl radical) | 370.8 |
| C-H | [C-]#[N+][CH]O + [H] (hydrogen atom) | 377.7 |
| O-H | [C-]#[N+]C[O] + [H] (hydrogen atom) | 446.2 |